Bonds broken and formed, calculated (isolated molecules, 298.15 K, bond dissociation enthalpies in kcal/mol, ±0.5 kcal/mol)

C=CNC(C=C)CC + [H][H] -> C=CCNC=C + CC
Broken: C-C in C=CNC(C=C)CC 66.8, H-H in [H][H] 104.1
Formed: C-H in C=CCNC=C 77.7, C-H in CC 101.0
ΔH = 170.9 - 178.7 = -7.8 kcal/mol